**Computed heats of reaction (gas phase, 298.15 K, ±3 kJ/mol)**

{"reaction": "C#CCC(C)N=[N+]=[N-] + C#C -> C#CCC(C)n1ccnn1", "heat_of_reaction_kj_per_mol": -274, "gibbs_energy_of_reaction_kj_per_mol": -220}